# Calculated deprotonation enthalpies (gas phase, 298.15 K, machine-learned potential, ±0.5 kcal/mol)

## CN(C)CC(=N)O

| ion formed | atom | deprotonation enthalpy (kcal/mol) |
| --- | --- | --- |
| CN(C)CC(=N)[O-] | O | 350.6 |

## CCC1CCC(O)CC1

| ion formed | atom | deprotonation enthalpy (kcal/mol) |
| --- | --- | --- |
| CCC1CCC([O-])CC1 | O | 374.1 |

## NCC1CCCC(S)N1

| ion formed | atom | deprotonation enthalpy (kcal/mol) |
| --- | --- | --- |
| NCC1CCCC([S-])N1 | S | 348.6 |
| [NH-]CC1CCCC(S)N1 | N | 386.7 |

## C=CCCC(=O)C=C

| ion formed | atom | deprotonation enthalpy (kcal/mol) |
| --- | --- | --- |
| C=CC[CH-]C(=O)C=C | C | 358.1 |

## CC(=O)CCCN(C)C

| ion formed | atom | deprotonation enthalpy (kcal/mol) |
| --- | --- | --- |
| CC(=O)[CH-]CCN(C)C | C | 366.4 |
| [CH2-]C(=O)CCCN(C)C | C | 369.2 |

## CC(C=O)S(C)(=O)=O

| ion formed | atom | deprotonation enthalpy (kcal/mol) |
| --- | --- | --- |
| C[C-](C=O)S(C)(=O)=O | C | 335.5 |
| [CH2-]S(=O)(=O)C(C)C=O | C | 357.3 |